Distorted molecules: calculated positions (bohr), displacements from the relaxed shape (bohr), forces (hartree/bohr, ±0.00018) and work on the way back, half of force times distance (hartree); atoms in the order of the SMILES, hydrogens last

## C=CCC[C@H](Cl)C1CCC1

Positions:
C1 -5.367 2.607 -3.255
C2 -3.489 3.726 -2.007
C3 -3.164 3.642 0.802
C4 -0.753 2.254 1.587
C5 -0.682 -0.505 0.814
Cl6 -3.184 -2.218 2.377
C7 1.684 -1.805 0.814
C8 2.267 -4.481 0.487
C9 5.012 -3.703 -0.130
C10 4.136 -0.921 -0.130
H11 -5.510 2.719 -5.289
H12 -6.816 1.560 -2.261
H13 -2.060 4.753 -3.065
H14 -4.796 2.727 1.663
H15 -3.071 5.566 1.541
H16 0.883 3.169 0.713
H17 -0.502 2.377 3.630
H18 -1.099 -0.701 -1.194
H19 2.180 -1.611 3.443
H20 1.187 -4.847 -1.230
H21 1.958 -6.013 1.815
H22 6.270 -4.086 1.453
H23 5.857 -4.439 -1.851
H24 5.379 0.498 0.687
H25 3.573 -0.317 -2.020

Displacements:
C1 0.000 0.000 0.000
C2 0.000 0.000 0.000
C3 0.000 0.000 0.000
C4 0.000 0.000 0.000
C5 0.000 0.000 0.000
Cl6 0.000 0.000 0.000
C7 -0.115 -0.046 -0.606
C8 0.000 0.000 0.000
C9 0.000 0.000 0.000
C10 0.000 0.000 0.000
H11 0.000 0.000 0.000
H12 0.000 0.000 0.000
H13 0.000 0.000 0.000
H14 0.000 0.000 0.000
H15 0.000 0.000 0.000
H16 0.000 0.000 0.000
H17 0.000 0.000 0.000
H18 0.000 0.000 0.000
H19 0.000 0.000 0.000
H20 0.000 0.000 0.000
H21 0.000 0.000 0.000
H22 0.000 0.000 0.000
H23 0.000 0.000 0.000
H24 0.000 0.000 0.000
H25 0.000 0.000 0.000

Forces:
C1 -0.0002 0.0004 0.0000
C2 -0.0001 0.0005 0.0000
C3 0.0000 -0.0019 -0.0014
C4 0.0064 -0.0028 0.0002
C5 -0.0387 0.0098 -0.0405
Cl6 0.0085 -0.0004 -0.0012
C7 0.0364 0.0189 0.2136
C8 -0.0049 -0.0256 -0.0475
C9 0.0063 -0.0031 0.0033
C10 0.0101 0.0060 -0.0514
H11 0.0000 -0.0001 -0.0001
H12 0.0001 -0.0001 0.0000
H13 -0.0001 -0.0002 0.0002
H14 -0.0002 0.0002 0.0000
H15 0.0004 -0.0003 0.0004
H16 0.0002 0.0004 0.0003
H17 0.0010 -0.0010 0.0005
H18 -0.0220 0.0106 -0.0076
H19 -0.0099 -0.0043 -0.0559
H20 0.0054 -0.0211 -0.0105
H21 -0.0058 0.0092 0.0051
H22 -0.0007 0.0004 -0.0001
H23 -0.0005 0.0003 0.0005
H24 -0.0102 0.0004 0.0062
H25 0.0185 0.0037 -0.0142

Work:
C1 0.0000
C2 0.0000
C3 0.0000
C4 0.0000
C5 0.0000
Cl6 0.0000
C7 0.0672
C8 0.0000
C9 0.0000
C10 0.0000
H11 0.0000
H12 0.0000
H13 0.0000
H14 0.0000
H15 0.0000
H16 0.0000
H17 0.0000
H18 0.0000
H19 0.0000
H20 0.0000
H21 0.0000
H22 0.0000
H23 0.0000
H24 0.0000
H25 0.0000

Sum of the work: 0.0672 hartree. Energy above the relaxed shape: 0.0810 hartree

## N[C@H](Cl)CC(=O)O

Positions:
N1 -0.494 1.646 3.211
C2 -0.090 2.282 0.540
Cl3 -3.179 2.746 -1.346
C4 1.511 0.116 -0.852
C5 0.112 -2.255 -0.805
O6 -1.445 -3.158 0.581
O7 0.874 -3.695 -2.992
H8 -1.351 0.003 3.190
H9 -1.524 3.045 3.984
H10 0.765 3.966 0.325
H11 3.253 -0.156 0.195
H12 1.870 0.808 -2.836
H13 -0.131 -5.288 -2.805

Displacements:
N1 0.075 -0.014 0.185
C2 0.030 0.063 0.074
Cl3 -0.147 0.000 0.074
C4 0.129 -0.068 0.023
C5 0.012 0.101 0.102
O6 -0.116 -0.004 -0.093
O7 0.068 0.029 -0.067
H8 0.134 0.010 -0.033
H9 0.006 -0.006 0.081
H10 -0.076 -0.054 0.030
H11 0.077 -0.100 0.079
H12 0.082 0.056 -0.030
H13 -0.100 0.051 -0.032

Forces:
N1 0.0228 0.0353 -0.0496
C2 -0.0227 -0.0841 0.0159
Cl3 0.0214 -0.0041 0.0121
C4 -0.0224 0.0611 0.0057
C5 -0.0042 -0.0637 -0.0566
O6 0.0102 0.0177 0.0054
O7 -0.0274 -0.0039 0.0386
H8 -0.0193 -0.0249 0.0105
H9 -0.0051 -0.0035 0.0059
H10 0.0271 0.0579 -0.0059
H11 0.0044 0.0026 -0.0004
H12 -0.0020 -0.0153 0.0230
H13 0.0172 0.0250 -0.0046

Work:
N1 0.0040
C2 0.0024
Cl3 0.0011
C4 0.0035
C5 0.0061
O6 0.0009
O7 0.0023
H8 0.0016
H9 -0.0002
H10 0.0027
H11 0.0000
H12 0.0009
H13 0.0001

Sum of the work: 0.0253 hartree. Energy above the relaxed shape: 0.0261 hartree

## N#Cc1ccc(CC(=O)C(=O)CN)cc1

Positions:
N1 1.622 10.280 1.179
C2 0.924 8.476 0.522
C3 0.131 5.973 -0.377
C4 -1.665 4.605 1.126
C5 -2.461 2.140 0.353
C6 -1.493 1.069 -1.879
C7 -2.287 -1.469 -2.609
C8 -0.235 -3.437 -1.815
O9 1.424 -4.095 -3.239
C10 -0.194 -4.054 0.909
O11 -1.980 -3.531 2.377
C12 2.254 -5.385 1.775
N13 2.210 -6.020 4.551
C14 0.265 2.591 -3.185
C15 1.008 4.862 -2.438
H16 -2.287 5.380 2.735
H17 -3.774 1.189 1.652
H18 -3.836 -2.053 -1.608
H19 -2.537 -1.590 -4.553
H20 3.933 -4.158 1.396
H21 2.563 -7.053 0.739
H22 2.045 -4.568 5.669
H23 0.823 -7.028 4.907
H24 1.144 1.735 -4.898
H25 2.388 6.033 -3.581

Displacements:
N1 0.056 -0.117 0.006
C2 0.016 0.063 -0.005
C3 0.029 0.024 -0.114
C4 -0.001 -0.012 -0.048
C5 -0.032 -0.090 -0.056
C6 -0.032 -0.087 -0.085
C7 -0.061 0.001 -0.001
C8 -0.052 -0.132 0.003
O9 0.037 0.060 0.006
C10 -0.081 -0.013 -0.083
O11 -0.074 0.036 0.048
C12 0.006 -0.017 -0.134
N13 -0.049 0.017 -0.003
C14 -0.046 0.093 0.029
C15 -0.084 -0.022 0.028
H16 0.131 -0.075 -0.140
H17 0.000 0.010 0.120
H18 0.164 -0.055 0.106
H19 -0.137 -0.011 0.100
H20 0.079 -0.011 -0.075
H21 0.042 -0.009 -0.001
H22 0.049 -0.094 0.045
H23 0.041 0.157 -0.037
H24 0.062 0.071 0.015
H25 -0.071 0.107 -0.015

Forces:
N1 0.0720 0.1941 0.0710
C2 -0.0739 -0.2134 -0.0820
C3 -0.0502 0.0197 0.0862
C4 0.0329 -0.0383 -0.0773
C5 0.0078 0.0320 0.0168
C6 0.0036 0.0430 0.0305
C7 0.0503 -0.0253 0.0047
C8 -0.0128 0.0437 -0.0337
O9 0.0004 -0.0098 0.0047
C10 -0.0147 -0.0129 0.0575
O11 0.0442 -0.0118 -0.0416
C12 -0.0049 0.0338 0.0552
N13 0.0768 0.0247 -0.0640
C14 -0.0098 -0.0855 -0.0424
C15 0.0637 0.0582 -0.0548
H16 -0.0254 0.0261 0.0578
H17 0.0064 -0.0008 -0.0131
H18 -0.0470 -0.0064 0.0207
H19 -0.0055 -0.0063 -0.0353
H20 -0.0164 -0.0071 0.0013
H21 0.0006 -0.0211 -0.0148
H22 0.0006 0.0344 0.0128
H23 -0.0738 -0.0581 0.0157
H24 -0.0088 0.0097 0.0133
H25 -0.0161 -0.0224 0.0107

Work:
N1 0.0091
C2 0.0071
C3 0.0054
C4 -0.0021
C5 0.0020
C6 0.0032
C7 0.0015
C8 0.0026
O9 0.0003
C10 0.0017
O11 0.0028
C12 0.0040
N13 0.0016
C14 0.0044
C15 0.0041
H16 0.0067
H17 0.0008
H18 0.0026
H19 0.0014
H20 0.0007
H21 -0.0001
H22 0.0013
H23 0.0064
H24 -0.0002
H25 0.0007

Sum of the work: 0.0680 hartree. Energy above the relaxed shape: 0.0659 hartree

## C=CCc1nccc(Br)n1

Positions:
C1 3.839 -3.123 -3.247
C2 2.931 -2.244 -1.185
C3 2.747 0.447 -0.389
C4 0.122 0.792 0.401
N5 -1.375 2.275 -1.231
C6 -3.488 2.724 -0.567
C7 -4.580 1.460 2.031
C8 -3.025 0.685 3.358
Br9 -3.913 -0.542 6.703
N10 -0.599 0.089 2.639
H11 4.178 -2.085 -5.052
H12 4.083 -5.183 -3.722
H13 2.832 -3.660 0.651
H14 3.029 1.731 -2.264
H15 4.063 1.153 0.983
H16 -4.827 3.709 -1.776
H17 -6.441 1.997 2.383

Displacements:
C1 0.029 0.067 0.034
C2 -0.253 0.062 -0.175
C3 -0.090 -0.006 0.047
C4 -0.044 -0.189 0.037
N5 -0.050 0.049 0.002
C6 0.216 0.112 -0.094
C7 0.035 -0.316 0.201
C8 -0.154 0.185 0.037
Br9 -0.032 0.185 0.186
N10 -0.082 -0.001 -0.005
H11 0.064 -0.153 -0.189
H12 0.052 0.010 -0.112
H13 -0.036 -0.065 0.104
H14 -0.239 0.138 -0.173
H15 -0.022 0.154 -0.128
H16 0.091 0.084 -0.006
H17 0.092 -0.093 -0.052

Forces:
C1 0.0184 -0.0467 -0.0980
C2 0.0171 -0.0248 0.1171
C3 -0.0014 0.0259 -0.0786
C4 -0.0197 0.0357 0.0236
N5 0.1209 -0.0256 -0.0360
C6 -0.1432 -0.0245 0.0790
C7 -0.1884 0.1720 -0.2503
C8 0.2174 -0.1445 0.1906
Br9 0.0050 0.0038 -0.0041
N10 0.0119 0.0026 -0.0029
H11 -0.0027 0.0050 0.0233
H12 -0.0042 0.0208 0.0185
H13 -0.0057 0.0338 -0.0513
H14 -0.0062 -0.0289 0.0449
H15 0.0067 -0.0082 0.0102
H16 0.0011 0.0040 0.0048
H17 -0.0269 -0.0004 0.0093

Work:
C1 0.0030
C2 0.0132
C3 0.0019
C4 0.0025
N5 0.0037
C6 0.0206
C7 0.0556
C8 0.0266
Br9 0.0001
N10 0.0005
H11 0.0027
H12 0.0010
H13 0.0037
H14 0.0051
H15 0.0014
H16 -0.0002
H17 0.0015

Sum of the work: 0.1427 hartree. Energy above the relaxed shape: 0.1345 hartree